Enthalpies of isomers, calculated (isolated molecules, 298.15 K):

**C12H10F2O (±0.2 kcal/mol)**

isomer: enthalpy above the lowest of these (kcal/mol)
C=C/C=C(\CF)C(=O)c1ccc(F)cc1: 0.0
C=C/C=C(/CF)C(=O)c1ccc(F)cc1: 0.4

**C19H29NO2S (±0.3 kcal/mol)**

c1nocc1CC[C@@H]1CC[C@@H]2CCSCC[C@]23CCCCO[C@@H]13: 1.5
c1nocc1CC[C@@H]1CC[C@@H]2CCSCC[C@@]23CCCCO[C@@H]13: 2.2
c1nocc1CC[C@@H]1CC[C@@H]2CCSCC[C@@]23CCCCO[C@H]13: 6.6
c1nocc1CC[C@@H]1CC[C@H]2CCSCC[C@@]23CCCCO[C@@H]13: 0.0

**C15H19NO (±0.3 kcal/mol)**

C=C[C@H](C[C@H](C=C)[C@@H]1CO1)c1ccc(N)cc1: 0.1
C=C[C@@H](C[C@H](C=C)[C@H]1CO1)c1ccc(N)cc1: 0.5
C=C[C@@H](C[C@H](C=C)[C@@H]1CO1)c1ccc(N)cc1: 1.0
C=C[C@H](C[C@H](C=C)[C@H]1CO1)c1ccc(N)cc1: 0.0

**C8H8F4N2O2 (±0.7 kcal/mol)**

O/N=C/n1cc(CF)cc1COC(F)(F)F: 26.7
CC(=O)N[C@@H](F)c1c(C)noc1C(F)(F)F: 0.0

**C4H3FO (±0.3 kcal/mol)**

O=CC#CCF: 0.0
O=CC1=C[C@@H]1F: 10.0
C#C[C@@H]1O[C@H]1F: 13.9

**C9H13NS (±0.5 kcal/mol)**

C=C(C)[C@@H](N)Cc1cccs1: 0.0
C=CCC[C@@H](N)c1cccs1: 3.9

**C7H9N3O4 (±0.6 kcal/mol)**

CC(=O)N[C@@H]1C(=O)NC(=O)[C@H]1C(N)=O: 0.0
CC(=O)O[C@@H]1CO[C@H](C(=O)N=[N+]=[N-])C1: 86.0

**C2H8OSSi (±0.2 kcal/mol)**

CSCO[SiH3]: 0.0
[SiH3]COCS: 30.7
C[SiH2][S@@](C)=O: 21.2